A distorted molecule: calculated positions (Å) and forces (meV/Å, ±9); atoms in the order of the SMILES, hydrogens last

C/C=C/C=C\SC

Energy above the relaxed shape: 208 meV

17
positions, forces
C -0.713 0.065 3.377 676 1129 1193
C -1.177 0.160 1.994 -2086 263 -192
C -0.410 0.179 0.919 1469 -706 -1619
C -0.928 0.214 -0.471 -224 181 1686
C -0.157 0.264 -1.557 -944 -235 -1285
S 1.561 0.300 -1.582 706 311 340
C 1.871 -0.419 -3.185 46 827 -251
H 0.373 -0.052 3.432 -89 142 -78
H -0.988 0.985 3.963 250 -768 -516
H -1.126 -0.764 3.916 -453 -522 196
H -2.286 0.257 1.843 1073 -77 152
H 0.695 0.013 1.017 -1054 376 1
H -2.018 0.215 -0.555 364 66 -211
H -0.642 0.281 -2.549 326 6 566
H 2.930 -0.376 -3.361 493 301 -60
H 1.346 0.106 -3.981 31 52 78
H 1.624 -1.439 -3.195 -579 -1346 3